Heats of reaction (calculated, gas phase, 298.15 K, ±0.04 eV)

reaction	type	reaction enthalpy (eV)	ΔG (eV)	log10 K
CS(=O)(=O)c1ccc2cccc(C(F)(F)F)c2c1 + C (methane) -> Cc1cccc2ccc(S(C)(=O)=O)cc12 + FC(F)F (fluoroform)	exchange of groups with methane	0.114	0.024	-0.4
CS(=O)(=O)c1ccc2cccc(C(F)(F)F)c2c1 + ClCl (chlorine) -> O=S(=O)(CCl)c1ccc2cccc(C(F)(F)F)c2c1 + Cl (hydrogen chloride)	chlorination of a saturated carbon	-1.003	-0.964	16.3
CS(=O)(=O)c1ccc2cccc(C(F)(F)F)c2c1 + ClCl (chlorine) -> CS(=O)(=O)c1ccc2ccc(Cl)c(C(F)(F)F)c2c1 + Cl (hydrogen chloride)	chlorination of the aromatic ring	-0.938	-0.903	15.3
CS(=O)(=O)c1ccc2cccc(C(F)(F)F)c2c1 + ClCl (chlorine) -> CS(=O)(=O)c1ccc2c(Cl)ccc(C(F)(F)F)c2c1 + Cl (hydrogen chloride)	chlorination of the aromatic ring	-1.219	-1.195	20.2
CS(=O)(=O)c1ccc2cccc(C(F)(F)F)c2c1 + O[N+](=O)[O-] (nitric acid) -> CS(=O)(=O)c1cc2c(C(F)(F)F)cccc2cc1[N+](=O)[O-] + O (water)	nitration of the aromatic ring with nitric acid	-0.973	-0.894	15.1
CS(=O)(=O)c1ccc2cccc(C(F)(F)F)c2c1 + O[N+](=O)[O-] (nitric acid) -> CS(=O)(=O)c1ccc2cc([N+](=O)[O-])cc(C(F)(F)F)c2c1 + O (water)	nitration of the aromatic ring with nitric acid	-1.202	-1.136	19.2
CS(=O)(=O)c1ccc2cccc(C3CC3)c2c1 + O[N+](=O)[O-] (nitric acid) -> CS(=O)(=O)c1ccc2cc([N+](=O)[O-])cc(C3CC3)c2c1 + O (water)	nitration of the aromatic ring with nitric acid	-1.293	-1.225	20.7
CS(=O)(=O)c1ccc2cccc(C3CC3)c2c1 + ClCl (chlorine) -> CS(=O)(=O)c1ccc2cccc(C3CC3)c2c1Cl + Cl (hydrogen chloride)	chlorination of the aromatic ring	-0.765	-0.704	11.9
CS(=O)(=O)c1ccc2cccc(C3CC3)c2c1 + O[N+](=O)[O-] (nitric acid) -> CS(=O)(=O)c1cc2c(C3CC3)cccc2cc1[N+](=O)[O-] + O (water)	nitration of the aromatic ring with nitric acid	-1.027	-0.948	16.0
CS(=O)(=O)c1ccc2cccc(C3CC3)c2c1 + [H][H] (hydrogen) -> CC(C)c1cccc2ccc(S(C)(=O)=O)cc12	opening of the three-membered ring with hydrogen	-1.557	-1.198	20.3
CS(=O)(=O)c1ccc2cccc(C3CC3)c2c1 + ClCl (chlorine) -> CS(=O)(=O)c1ccc2cccc(C3CC3Cl)c2c1 + Cl (hydrogen chloride)	chlorination of a saturated carbon	-1.225	-1.192	20.1
CS(=O)(=O)c1ccc2cccc(C3CC3)c2c1 + ClCl (chlorine) -> CS(=O)(=O)c1ccc2cccc(C3(Cl)CC3)c2c1 + Cl (hydrogen chloride)	chlorination of a saturated carbon	-1.258	-1.216	20.6
CS(=O)(=O)c1ccc2cccc(C3CC3)c2c1 + ClCl (chlorine) -> CS(=O)(=O)c1cc2c(C3CC3)cccc2cc1Cl + Cl (hydrogen chloride)	chlorination of the aromatic ring	-1.116	-1.078	18.2
CS(=O)(=O)c1ccc2cccc(C3CC3)c2c1 + [H][H] (hydrogen) -> CCCc1cccc2ccc(S(C)(=O)=O)cc12	opening of the three-membered ring with hydrogen	-1.555	-1.213	20.5
CS(=O)(=O)c1ccc2cccc(C=O)c2c1 + O[N+](=O)[O-] (nitric acid) -> CS(=O)(=O)c1ccc2cccc(C=O)c2c1[N+](=O)[O-] + O (water)	nitration of the aromatic ring with nitric acid	-0.678	-0.586	9.9
CS(=O)(=O)c1ccc2cccc(C=O)c2c1 + OO (hydrogen peroxide) -> CS(=O)(=O)c1ccc2cccc(C(=O)O)c2c1 + O (water)	oxidation of the C(=O)-H group with hydrogen peroxide	-3.736	-3.674	62.1
CS(=O)(=O)c1ccc2cccc(C=O)c2c1 + O[N+](=O)[O-] (nitric acid) -> CS(=O)(=O)c1ccc2ccc([N+](=O)[O-])c(C=O)c2c1 + O (water)	nitration of the aromatic ring with nitric acid	-0.996	-0.923	15.6
CS(=O)(=O)c1ccc2cccc(C=O)c2c1 + CO (methanol) -> COC(O)c1cccc2ccc(S(C)(=O)=O)cc12	addition of methanol to the carbonyl group	-0.421	0.128	-2.2
CS(=O)(=O)c1ccc2cccc(C=O)c2c1 + ClCl (chlorine) -> CS(=O)(=O)c1ccc2ccc(Cl)c(C=O)c2c1 + Cl (hydrogen chloride)	chlorination of the aromatic ring	-1.119	-1.098	18.6
CS(=O)(=O)c1ccc2cccc(C=O)c2c1 + NO (hydroxylamine) -> CS(=O)(=O)c1ccc2cccc(C=NO)c2c1 + O (water)	oxime formation	-0.560	-0.499	8.4
CS(=O)(=O)c1ccc2cccc(C=O)c2c1 + [H][H] (hydrogen) -> CS(=O)(=O)c1ccc2cccc(CO)c2c1	hydrogenation of the C=O bond	-0.695	-0.325	5.5
CS(=O)(=O)c1ccc2cccc(C=O)c2c1 + C (methane) -> C=O (formaldehyde) + Cc1cccc2ccc(S(C)(=O)=O)cc12	exchange of groups with methane	0.422	0.360	-6.1
CS(=O)(=O)c1ccc2cccc(CN)c2c1 + ClCl (chlorine) -> CS(=O)(=O)c1cc(Cl)c2cccc(CN)c2c1 + Cl (hydrogen chloride)	chlorination of the aromatic ring	-1.232	-1.205	20.4
CS(=O)(=O)c1ccc2cccc(CN)c2c1 + ClCl (chlorine) -> NCc1cccc2ccc(S(=O)(=O)CCl)cc12 + Cl (hydrogen chloride)	chlorination of a saturated carbon	-1.014	-0.973	16.4
CS(=O)(=O)c1ccc2cccc(CN)c2c1 + ClCl (chlorine) -> CS(=O)(=O)c1ccc2ccc(Cl)c(CN)c2c1 + Cl (hydrogen chloride)	chlorination of the aromatic ring	-1.233	-1.210	20.5
CS(=O)(=O)c1ccc2cccc(CN)c2c1 + O[N+](=O)[O-] (nitric acid) -> CS(=O)(=O)c1ccc2cc([N+](=O)[O-])cc(CN)c2c1 + O (water)	nitration of the aromatic ring with nitric acid	-1.292	-1.223	20.7
CS(=O)(=O)c1ccc2cccc(CN)c2c1 + O[N+](=O)[O-] (nitric acid) -> CS(=O)(=O)c1ccc2c([N+](=O)[O-])ccc(CN)c2c1 + O (water)	nitration of the aromatic ring with nitric acid	-1.118	-1.054	17.8
CS(=O)(=O)c1ccc2cccc(CN)c2c1 + C (methane) -> CN (methylamine) + Cc1cccc2ccc(S(C)(=O)=O)cc12	exchange of groups with methane	0.167	0.075	-1.3
CS(=O)(=O)c1ccc2cccc(CN)c2c1 + ClCl (chlorine) -> CS(=O)(=O)c1ccc2cccc(C(N)Cl)c2c1 + Cl (hydrogen chloride)	chlorination of a saturated carbon	-1.423	-1.385	23.4
CS(=O)(=O)c1ccc2cccc(CO)c2c1 + O[N+](=O)[O-] (nitric acid) -> CS(=O)(=O)c1ccc2c([N+](=O)[O-])ccc(CO)c2c1 + O (water)	nitration of the aromatic ring with nitric acid	-1.097	-1.033	17.5
CS(=O)(=O)c1ccc2cccc(CO)c2c1 + C (methane) -> CO (methanol) + Cc1cccc2ccc(S(C)(=O)=O)cc12	exchange of groups with methane	0.178	0.088	-1.5
CS(=O)(=O)c1ccc2cccc(CO)c2c1 + ClCl (chlorine) -> CS(=O)(=O)c1ccc2cccc(C(O)Cl)c2c1 + Cl (hydrogen chloride)	chlorination of a saturated carbon	-1.405	-1.366	23.1
CS(=O)(=O)c1ccc2cccc(CO)c2c1 + ClCl (chlorine) -> O=S(=O)(CCl)c1ccc2cccc(CO)c2c1 + Cl (hydrogen chloride)	chlorination of a saturated carbon	-1.014	-0.973	16.4
CS(=O)(=O)c1ccc2cccc(CO)c2c1 -> CS(=O)(=O)c1ccc2cccc(C=O)c2c1 + [H][H] (hydrogen)	loss of hydrogen from the alcohol	0.695	0.325	-5.5
CS(=O)(=O)c1ccc2cccc(CO)c2c1 + O[N+](=O)[O-] (nitric acid) -> CS(=O)(=O)c1cc([N+](=O)[O-])c2cccc(CO)c2c1 + O (water)	nitration of the aromatic ring with nitric acid	-1.075	-1.012	17.1
CS(=O)(=O)c1ccc2cccc(CO)c2c1 + ClCl (chlorine) -> CS(=O)(=O)c1cc(Cl)c2cccc(CO)c2c1 + Cl (hydrogen chloride)	chlorination of the aromatic ring	-1.227	-1.200	20.3
CS(=O)(=O)c1ccc2cccc(CO)c2c1 + ClCl (chlorine) -> CS(=O)(=O)c1ccc2cccc(CO)c2c1Cl + Cl (hydrogen chloride)	chlorination of the aromatic ring	-0.783	-0.720	12.2
CS(=O)(=O)c1ccc2cccc(Cl)c2c1 + O[N+](=O)[O-] (nitric acid) -> CS(=O)(=O)c1ccc2cccc(Cl)c2c1[N+](=O)[O-] + O (water)	nitration of the aromatic ring with nitric acid	-0.656	-0.562	9.5
CS(=O)(=O)c1ccc2cccc(Cl)c2c1 + O[N+](=O)[O-] (nitric acid) -> CS(=O)(=O)c1cc([N+](=O)[O-])c2cccc(Cl)c2c1 + O (water)	nitration of the aromatic ring with nitric acid	-1.046	-0.985	16.6
CS(=O)(=O)c1ccc2cccc(Cl)c2c1 + ClCl (chlorine) -> CS(=O)(=O)c1ccc2ccc(Cl)c(Cl)c2c1 + Cl (hydrogen chloride)	chlorination of the aromatic ring	-1.168	-1.139	19.2
CS(=O)(=O)c1ccc2cccc(Cl)c2c1 + ClCl (chlorine) -> CS(=O)(=O)c1cc2c(Cl)cccc2cc1Cl + Cl (hydrogen chloride)	chlorination of the aromatic ring	-1.097	-1.061	17.9
CS(=O)(=O)c1ccc2cccc(Cl)c2c1 + ClCl (chlorine) -> O=S(=O)(CCl)c1ccc2cccc(Cl)c2c1 + Cl (hydrogen chloride)	chlorination of a saturated carbon	-1.003	-0.963	16.3